## Tautomeric equilibria (calculated, isolated molecules, 298.15 K, ±0.5 kcal/mol)

tautomer A            tautomer B         ΔH (A to B) (kcal/mol)  ΔG (A to B) (kcal/mol)
S=C1C=CC=C(C=CCBr)C1  Sc1cccc(C=CCBr)c1  -21.6                   -21.9